# Isomers (calculated, gas phase, 298.15 K)

## C4H9NO4SSi (±0.009 eV)

isomer: ΔH relative to the lowest isomer listed (eV)
- CS(=O)(=O)/C=N\OC(=O)C[SiH3]: 0.127
- CS(=O)(=O)/C=N/OC(=O)C[SiH3]: 0.000

## C10H15NO2 (±0.01 eV)

- CC(=O)NCC(=O)/C=C\CC1CC1: 0.092
- CC(=O)NCC(=O)/C=C/CC1CC1: 0.000

## C10H16O4 (±0.03 eV)

- C=C[C@H](OC/C=C/COC)C(=O)OC: 2.845
- C=C[C@H](COC)OC/C=C/C(=O)OC: 2.658
- C=C[C@H](CC(=O)O)OC/C=C/COC: 2.202
- C=C[C@H](CCO)OC/C=C/CC(=O)O: 1.713
- CC(=O)CC[C@H](CC(C)=O)OC(C)=O: 0.000

## C13H16O2 (±0.011 eV)

- C=CO[C@H](/C=C\CC)Oc1ccccc1: 0.048
- C=CO[C@H](/C=C/CC)Oc1ccccc1: 0.000

## C6H7ClO (±0.016 eV)

- C#CCCC(=O)CCl: 0.088
- CC(=O)CC#CCCl: 0.000

## C9H13ClO (±0.009 eV)

- C=CC[C@H](C=C)O/C=C/CCl: 0.030
- C=CC[C@H](C=C)O/C=C\CCl: 0.000